# Calculated tautomeric equilibria (gas phase, 298.15 K, ±0.4 kcal/mol)

| tautomer A | tautomer B | ΔH (A to B) (kcal/mol) | ΔG (A to B) (kcal/mol) |
| --- | --- | --- | --- |
| COC(=O)CSCC#N | COC(O)=CSCC#N | 22.7 | 22.7 |